**Vibrations (computed, isolated molecules, harmonic)**

**c1ccc2cc(COc3nnon3)ccc2c1, C12H9N3O2**

Harmonic vibrations (cm^-1): 23, 31, 62, 96, 161, 179, 204, 289, 311, 370, 399, 404, 474, 486, 496, 523, 590, 627, 641, 666, 714, 740, 752, 760, 768, 782, 785, 832, 874, 894, 913, 927, 969, 972, 984, 1000, 1015, 1031, 1039, 1050, 1101, 1147, 1161, 1175, 1199, 1234, 1279, 1292, 1297, 1336, 1384, 1397, 1400, 1426, 1477, 1492, 1505, 1509, 1552, 1624, 1634, 1649, 1684, 3079, 3145, 3175, 3176, 3177, 3180, 3192, 3195, 3207
Zero-point energy: 5.289 eV
Entropy at 298.15 K (vibrations below 60 cm^-1 counted as 60): 471.8 J/(mol K)
Rotational constants (GHz): 1.005, 0.266, 0.240

**c1ccc2cc(Cc3cnsn3)ccc2c1, C13H10N2S**

Harmonic vibrations (cm^-1): 3, 21, 46, 116, 180, 203, 248, 291, 328, 397, 401, 477, 488, 522, 523, 535, 611, 634, 650, 698, 736, 745, 773, 783, 791, 810, 835, 842, 872, 887, 899, 907, 943, 971, 972, 987, 997, 1011, 1039, 1144, 1156, 1164, 1177, 1193, 1228, 1242, 1278, 1289, 1314, 1364, 1388, 1396, 1405, 1423, 1474, 1481, 1507, 1535, 1550, 1623, 1648, 1683, 3056, 3109, 3160, 3171, 3174, 3178, 3188, 3193, 3206, 3217
Zero-point energy: 5.423 eV
Entropy at 298.15 K (vibrations below 60 cm^-1 counted as 60): 463.1 J/(mol K)
Rotational constants (GHz): 1.470, 0.216, 0.209

**c1ccc2cc(Cc3nccc4c[nH]nc34)ccc2c1, C17H13N3**

Harmonic vibrations (cm^-1): 18, 25, 42, 102, 157, 177, 181, 216, 270, 296, 314, 396, 404, 459, 469, 482, 508, 523, 535, 570, 594, 622, 624, 633, 658, 692, 710, 733, 755, 771, 782, 783, 811, 826, 839, 868, 884, 891, 910, 942, 956, 969, 972, 974, 986, 994, 1038, 1071, 1078, 1079, 1145, 1158, 1171, 1188, 1192, 1210, 1232, 1241, 1277, 1288, 1306, 1309, 1339, 1391, 1394, 1398, 1418, 1422, 1468, 1474, 1478, 1505, 1508, 1537, 1549, 1590, 1622, 1646, 1661, 1681, 3063, 3122, 3170, 3171, 3171, 3175, 3187, 3189, 3190, 3204, 3209, 3275, 3661
Zero-point energy: 7.140 eV
Entropy at 298.15 K (vibrations below 60 cm^-1 counted as 60): 501.9 J/(mol K)
Rotational constants (GHz): 0.717, 0.204, 0.180

**c1ccc2cc(/N=N/[C@H]3CCC[C@@H]4CCCC[C@H]4CC3)ccc2c1, C22H28N2**

Harmonic vibrations (cm^-1): 14, 25, 31, 58, 81, 102, 129, 152, 168, 180, 185, 220, 244, 276, 288, 307, 329, 337, 358, 367, 384, 402, 430, 444, 453, 485, 492, 498, 521, 530, 536, 551, 590, 627, 649, 660, 746, 760, 773, 779, 783, 807, 820, 824, 835, 852, 876, 879, 883, 910, 917, 919, 936, 956, 973, 974, 976, 987, 994, 999, 1001, 1039, 1053, 1058, 1069, 1079, 1091, 1110, 1118, 1127, 1132, 1144, 1155, 1159, 1164, 1167, 1176, 1184, 1225, 1229, 1249, 1258, 1270, 1273, 1279, 1286, 1296, 1303, 1315, 1330, 1332, 1344, 1358, 1370, 1373, 1380, 1382, 1387, 1390, 1392, 1396, 1398, 1402, 1410, 1420, 1428, 1474, 1480, 1488, 1490, 1491, 1494, 1496, 1497, 1502, 1507, 1530, 1544, 1571, 1625, 1643, 1679, 2981, 3000, 3006, 3010, 3013, 3016, 3020, 3020, 3028, 3032, 3040, 3047, 3049, 3061, 3063, 3068, 3072, 3076, 3078, 3085, 3109, 3175, 3176, 3179, 3188, 3194, 3207, 3221
Zero-point energy: 12.491 eV
Entropy at 298.15 K (vibrations below 60 cm^-1 counted as 60): 609.2 J/(mol K)
Rotational constants (GHz): 0.738, 0.076, 0.073

**c1ccc2cc(/N=N/[C@H]3CCCC[C@@H]4CSCC[C@@H]43)ccc2c1, C20H24N2S**

Harmonic vibrations (cm^-1): 14, 29, 34, 58, 64, 108, 144, 166, 171, 180, 186, 226, 251, 267, 297, 315, 320, 347, 368, 398, 408, 419, 438, 478, 490, 511, 520, 540, 548, 588, 613, 626, 650, 661, 682, 732, 761, 776, 779, 781, 793, 809, 829, 833, 836, 870, 879, 910, 919, 929, 944, 972, 974, 976, 987, 995, 999, 1017, 1032, 1039, 1050, 1065, 1082, 1105, 1108, 1130, 1131, 1146, 1158, 1159, 1165, 1179, 1206, 1226, 1232, 1242, 1252, 1260, 1270, 1286, 1293, 1304, 1314, 1319, 1323, 1340, 1351, 1372, 1377, 1382, 1383, 1392, 1399, 1401, 1410, 1420, 1429, 1466, 1473, 1474, 1484, 1492, 1497, 1500, 1511, 1519, 1543, 1567, 1625, 1643, 1679, 2981, 3017, 3022, 3024, 3030, 3033, 3034, 3038, 3045, 3051, 3068, 3071, 3073, 3082, 3094, 3096, 3106, 3176, 3177, 3180, 3188, 3194, 3207, 3221
Zero-point energy: 10.962 eV
Entropy at 298.15 K (vibrations below 60 cm^-1 counted as 60): 598.7 J/(mol K)
Rotational constants (GHz): 0.545, 0.094, 0.088